Proton affinities (computed, gas phase, 298.15 K, ±1.8 kJ/mol)

**Cc1c[nH]c(C)n1**

ion formed	atom	proton affinity (kJ/mol)
Cc1c[nH]c(C)[nH+]1	N	979.8

**Cc1c[nH]c(CO)n1**

ion formed	atom	proton affinity (kJ/mol)
Cc1c[nH]c(CO)[nH+]1	N	975.6

**Cc1c[nH]c(F)n1**

ion formed	atom	proton affinity (kJ/mol)
Cc1c[nH]c(F)[nH+]1	N	917.6